Bond lengths and angles (computed, gas phase, atoms numbered as in the SMILES, hydrogens last):

CC(C)(CCO)C1CC1:

| bond | length (Å) |
| --- | --- |
| C1-C2 | 1.527 |
| C2-C3 | 1.531 |
| C2-C4 | 1.540 |
| C4-C5 | 1.521 |
| C5-O6 | 1.419 |
| C2-C7 | 1.525 |
| C7-C8 | 1.511 |
| C8-C9 | 1.505 |
| C9-C7 | 1.499 |

| angle | value (degrees) |
| --- | --- |
| C1-C2-C3 | 108.5 |
| C1-C2-C4 | 110.1 |
| C1-C2-C7 | 112.7 |
| C3-C2-C4 | 107.4 |
| C3-C2-C7 | 107.2 |
| C4-C2-C7 | 110.7 |
| C2-C4-C5 | 117.7 |
| C4-C5-O6 | 113.9 |
| C2-C7-C8 | 124.1 |
| C2-C7-C9 | 121.8 |
| C8-C7-C9 | 60.0 |
| C7-C8-C9 | 59.6 |
| C8-C9-C7 | 60.4 |

CC(C)(CCO)S(C)(=O)=O:

| bond | length (Å) |
| --- | --- |
| C1-C2 | 1.528 |
| C2-C3 | 1.529 |
| C2-C4 | 1.538 |
| C4-C5 | 1.526 |
| C5-O6 | 1.414 |
| C2-S7 | 1.809 |
| S7-C8 | 1.766 |
| S7=O9 | 1.435 |
| S7=O10 | 1.445 |

| angle | value (degrees) |
| --- | --- |
| C1-C2-C3 | 109.8 |
| C1-C2-C4 | 109.0 |
| C1-C2-S7 | 108.1 |
| C3-C2-C4 | 111.8 |
| C3-C2-S7 | 104.8 |
| C4-C2-S7 | 113.3 |
| C2-C4-C5 | 119.7 |
| C4-C5-O6 | 113.7 |
| C2-S7-C8 | 106.2 |
| C2-S7-O9 | 108.0 |
| C2-S7-O10 | 108.3 |
| C8-S7-O9 | 108.1 |
| C8-S7-O10 | 107.4 |
| O9-S7-O10 | 118.2 |

CC(C)(CCO)[N+](=O)[O-]:

| bond | length (Å) |
| --- | --- |
| C1-C2 | 1.525 |
| C2-C3 | 1.517 |
| C2-C4 | 1.525 |
| C4-C5 | 1.522 |
| C5-O6 | 1.416 |
| C2-N7 | 1.532 |
| N7=O8 | 1.225 |
| N7-O9 | 1.216 |

| angle | value (degrees) |
| --- | --- |
| C1-C2-C3 | 111.5 |
| C1-C2-C4 | 110.3 |
| C1-C2-N7 | 104.1 |
| C3-C2-C4 | 113.0 |
| C3-C2-N7 | 108.4 |
| C4-C2-N7 | 109.1 |
| C2-C4-C5 | 115.1 |
| C4-C5-O6 | 113.5 |
| C2-N7-O8 | 117.9 |
| C2-N7-O9 | 117.6 |
| O8-N7-O9 | 124.4 |

CC(C)(CCc1ccccc1)C(N)=O:

| bond | length (Å) |
| --- | --- |
| C1-C2 | 1.526 |
| C2-C3 | 1.533 |
| C2-C4 | 1.540 |
| C4-C5 | 1.533 |
| C5-C6 | 1.507 |
| C6:C7 | 1.395 |
| C7:C8 | 1.392 |
| C8:C9 | 1.390 |
| C9:C10 | 1.392 |
| C10:C11 | 1.389 |
| C2-C12 | 1.535 |
| C12-N13 | 1.363 |
| C12=O14 | 1.218 |
| C11:C6 | 1.396 |

| angle | value (degrees) |
| --- | --- |
| C1-C2-C3 | 108.9 |
| C1-C2-C4 | 111.6 |
| C1-C2-C12 | 114.0 |
| C3-C2-C4 | 107.9 |
| C3-C2-C12 | 105.5 |
| C4-C2-C12 | 108.6 |
| C2-C4-C5 | 116.8 |
| C4-C5-C6 | 115.1 |
| C5-C6-C7 | 120.6 |
| C5-C6-C11 | 121.0 |
| C7-C6-C11 | 118.4 |
| C6-C7-C8 | 121.1 |
| C7-C8-C9 | 119.9 |
| C8-C9-C10 | 119.5 |

CC(C)(CCc1ccccc1)Cc1ccccc1:

| bond | length (Å) |
| --- | --- |
| C1-C2 | 1.528 |
| C2-C3 | 1.528 |
| C2-C4 | 1.535 |
| C4-C5 | 1.530 |
| C5-C6 | 1.505 |
| C6:C7 | 1.397 |
| C7:C8 | 1.389 |
| C8:C9 | 1.392 |
| C9:C10 | 1.389 |
| C10:C11 | 1.392 |
| C2-C12 | 1.547 |
| C12-C13 | 1.505 |
| C13:C14 | 1.396 |
| C14:C15 | 1.391 |
| C15:C16 | 1.390 |
| C16:C17 | 1.391 |
| C17:C18 | 1.390 |
| C11:C6 | 1.393 |
| C18:C13 | 1.396 |

| angle | value (degrees) |
| --- | --- |
| C1-C2-C3 | 108.5 |
| C1-C2-C4 | 110.8 |
| C1-C2-C12 | 107.6 |
| C3-C2-C4 | 107.6 |
| C3-C2-C12 | 110.3 |
| C4-C2-C12 | 111.9 |
| C2-C4-C5 | 116.3 |
| C4-C5-C6 | 111.6 |
| C5-C6-C7 | 120.5 |
| C5-C6-C11 | 121.0 |
| C7-C6-C11 | 118.4 |
| C6-C7-C8 | 120.8 |
| C7-C8-C9 | 120.2 |
| C8-C9-C10 | 119.5 |

CC(C)(CCl)C(F)(F)F:

| bond | length (Å) |
| --- | --- |
| C1-C2 | 1.526 |
| C2-C3 | 1.526 |
| C2-C4 | 1.532 |
| C4-Cl5 | 1.783 |
| C2-C6 | 1.525 |
| C6-F7 | 1.337 |
| C6-F8 | 1.341 |
| C6-F9 | 1.341 |

| angle | value (degrees) |
| --- | --- |
| C1-C2-C3 | 110.8 |
| C1-C2-C4 | 111.3 |
| C1-C2-C6 | 108.5 |
| C3-C2-C4 | 111.3 |
| C3-C2-C6 | 108.5 |
| C4-C2-C6 | 106.2 |
| C2-C4-Cl5 | 112.1 |
| C2-C6-F7 | 111.8 |
| C2-C6-F8 | 112.0 |
| C2-C6-F9 | 112.0 |
| F7-C6-F8 | 107.0 |
| F7-C6-F9 | 107.0 |
| F8-C6-F9 | 106.7 |